Vibrations, computed (isolated molecules, harmonic):

CSc1c(C#C/C(=N\O)C(F)F)coc1N, C9H8F2N2O2S:

Vibrational wavenumbers, cm⁻¹: 14, 34, 43, 56, 64, 88, 121, 143, 166, 170, 205, 216, 252, 294, 328, 346, 388, 401, 410, 428, 471, 479, 525, 568, 593, 614, 662, 688, 721, 722, 752, 756, 781, 856, 981, 990, 996, 1010, 1086, 1109, 1154, 1164, 1190, 1250, 1290, 1353, 1356, 1380, 1386, 1436, 1440, 1474, 1491, 1602, 1612, 1670, 1682, 2282, 3048, 3132, 3146, 3151, 3299, 3550, 3656, 3828
Zero-point energy: 103.7 kcal/mol
Entropy at 298.15 K (vibrations below 60 cm^-1 counted as 60): 553.8 J/(mol K)
Rotational constants (GHz): 0.786, 0.241, 0.196

CP(C)[C@]12CCNC[C@H]1C2, C8H16NP:

Vibrational wavenumbers, cm⁻¹: 63, 88, 151, 186, 196, 217, 241, 249, 306, 344, 365, 396, 450, 482, 570, 665, 693, 726, 774, 816, 826, 853, 865, 889, 904, 914, 959, 962, 974, 1000, 1067, 1081, 1108, 1116, 1121, 1179, 1192, 1239, 1262, 1283, 1307, 1314, 1328, 1355, 1374, 1413, 1429, 1464, 1467, 1477, 1477, 1480, 1490, 1498, 1504, 1513, 2934, 2937, 3025, 3028, 3040, 3064, 3080, 3086, 3110, 3113, 3122, 3124, 3128, 3147, 3224, 3548
Zero-point energy: 144.9 kcal/mol
Entropy at 298.15 K (vibrations below 60 cm^-1 counted as 60): 426.1 J/(mol K)
Rotational constants (GHz): 2.036, 0.801, 0.756

CC#C[C@H]1CCC=C[C@H]1c1ccc(N)cc1, C15H17N:

Vibrational wavenumbers, cm⁻¹: 34, 37, 51, 74, 81, 103, 176, 193, 224, 260, 266, 279, 320, 360, 384, 396, 411, 421, 476, 507, 524, 543, 622, 641, 652, 683, 718, 748, 783, 824, 830, 846, 853, 879, 915, 953, 975, 985, 986, 998, 1034, 1049, 1055, 1058, 1076, 1095, 1103, 1144, 1163, 1183, 1200, 1211, 1232, 1253, 1282, 1303, 1317, 1327, 1333, 1353, 1369, 1377, 1394, 1418, 1425, 1470, 1483, 1492, 1493, 1502, 1556, 1632, 1656, 1674, 1701, 2315, 3011, 3014, 3031, 3044, 3048, 3063, 3099, 3115, 3119, 3149, 3165, 3167, 3171, 3183, 3188, 3564, 3666
Zero-point energy: 176.6 kcal/mol
Entropy at 298.15 K (vibrations below 60 cm^-1 counted as 60): 519.9 J/(mol K)
Rotational constants (GHz): 0.670, 0.422, 0.298